# Computed weakest bonds of unstable molecules (gas phase, 298.15 K, machine-learned potential, ±0.5 kcal/mol)

| molecule | weakest bond | bond dissociation enthalpy (kcal/mol) |
| --- | --- | --- |
| C=CCC(O)COO | O-O | 43.9 |
| O=[N+]([O-])C=CO[N+](=O)[O-] | N-O | 16.4 |
| COCC(C)O[N+](=O)[O-] | N-O | 40.9 |
| O=[N+]([O-])OCCc1ccco1 | N-O | 41.3 |